Bond strengths (computed, gas phase, 298.15 K, ±0.6 kcal/mol)

O=[N+]([O-])CNS(=O)(=O)C[N+](=O)[O-]

{"bond": "C-N", "radicals_formed": "[CH2]S(=O)(=O)NC[N+](=O)[O-] + O=[N+][O-]", "bond_dissociation_enthalpy_kcal_per_mol": 55.5}
{"bond": "C-N", "radicals_formed": "O=[N+][O-] + [CH2]NS(=O)(=O)C[N+](=O)[O-]", "bond_dissociation_enthalpy_kcal_per_mol": 56.3}
{"bond": "C-S", "radicals_formed": "O=[N+]([O-])CN[S](=O)=O + [CH2][N+](=O)[O-]", "bond_dissociation_enthalpy_kcal_per_mol": 68.1}
{"bond": "N-S", "radicals_formed": "[NH]C[N+](=O)[O-] + O=[N+]([O-])C[S](=O)=O", "bond_dissociation_enthalpy_kcal_per_mol": 76.6}
{"bond": "C-N", "radicals_formed": "[CH2][N+](=O)[O-] + [NH]S(=O)(=O)C[N+](=O)[O-]", "bond_dissociation_enthalpy_kcal_per_mol": 93.2}
{"bond": "C-H", "radicals_formed": "O=[N+]([O-])[CH]NS(=O)(=O)C[N+](=O)[O-] + [H] (hydrogen atom)", "bond_dissociation_enthalpy_kcal_per_mol": 94.0}
{"bond": "C-H", "radicals_formed": "O=[N+]([O-])[CH]S(=O)(=O)NC[N+](=O)[O-] + [H] (hydrogen atom)", "bond_dissociation_enthalpy_kcal_per_mol": 101.0}
{"bond": "N-H", "radicals_formed": "O=[N+]([O-])C[N]S(=O)(=O)C[N+](=O)[O-] + [H] (hydrogen atom)", "bond_dissociation_enthalpy_kcal_per_mol": 111.0}

C=Cc1cc(C(=O)OC)cc(CC)n1

{"bond": "C-C", "radicals_formed": "[CH2]c1cc(C(=O)OC)cc(C=C)n1 + [CH3] (methyl radical)", "bond_dissociation_enthalpy_kcal_per_mol": 79.3}
{"bond": "C-H", "radicals_formed": "C=Cc1cc(C(=O)OC)cc([CH]C)n1 + [H] (hydrogen atom)", "bond_dissociation_enthalpy_kcal_per_mol": 87.8}
{"bond": "C-O", "radicals_formed": "C=Cc1cc(C([O])=O)cc(CC)n1 + [CH3] (methyl radical)", "bond_dissociation_enthalpy_kcal_per_mol": 88.3}
{"bond": "C-C", "radicals_formed": "C=Cc1cc(C(=O)OC)c[c]n1 + [CH2]C (ethyl radical)", "bond_dissociation_enthalpy_kcal_per_mol": 99.1}
{"bond": "C-H", "radicals_formed": "[CH2]OC(=O)c1cc(C=C)nc(CC)c1 + [H] (hydrogen atom)", "bond_dissociation_enthalpy_kcal_per_mol": 99.3}
{"bond": "C-O", "radicals_formed": "C=Cc1cc([C]=O)cc(CC)n1 + C[O] (methoxy radical)", "bond_dissociation_enthalpy_kcal_per_mol": 101.4}
{"bond": "C-H", "radicals_formed": "[CH2]Cc1cc(C(=O)OC)cc(C=C)n1 + [H] (hydrogen atom)", "bond_dissociation_enthalpy_kcal_per_mol": 101.9}
{"bond": "C-C", "radicals_formed": "C=Cc1c[c]cc(CC)n1 + CO[C]=O", "bond_dissociation_enthalpy_kcal_per_mol": 105.9}
{"bond": "C-H", "radicals_formed": "C=[C]c1cc(C(=O)OC)cc(CC)n1 + [H] (hydrogen atom)", "bond_dissociation_enthalpy_kcal_per_mol": 110.6}
{"bond": "C-H", "radicals_formed": "[CH]=Cc1cc(C(=O)OC)cc(CC)n1 + [H] (hydrogen atom)", "bond_dissociation_enthalpy_kcal_per_mol": 111.6}
{"bond": "C-C", "radicals_formed": "[CH]=C (vinyl radical) + CCc1cc(C(=O)OC)c[c]n1", "bond_dissociation_enthalpy_kcal_per_mol": 112.7}
{"bond": "C-H", "radicals_formed": "C=Cc1[c]c(C(=O)OC)cc(CC)n1 + [H] (hydrogen atom)", "bond_dissociation_enthalpy_kcal_per_mol": 114.1}
{"bond": "C-H", "radicals_formed": "C=Cc1cc(C(=O)OC)[c]c(CC)n1 + [H] (hydrogen atom)", "bond_dissociation_enthalpy_kcal_per_mol": 114.2}